Bond dissociation enthalpies of CC(C)(C)c1cnccc1CN (computed, isolated molecules, 298.15 K, from a machine-learned potential, ±0.5 kcal/mol)

bond	radicals formed	bond dissociation enthalpy (kcal/mol)
C-H	CC(C)(C)c1cnc[c]c1CN + hydrogen atom ([H])	112.1
C-H	CC(C)(C)c1cn[c]cc1CN + hydrogen atom ([H])	107.5
C-H	CC(C)(C)c1[c]nccc1CN + hydrogen atom ([H])	104.4
C-H	[CH2]C(C)(C)c1cnccc1CN + hydrogen atom ([H])	100.3
N-H	CC(C)(C)c1cnccc1C[NH] + hydrogen atom ([H])	100.3
C-C	tert-butyl radical (C[C](C)C) + NCc1[c]cncc1	93.5
C-C	CC(C)(C)c1[c]ccnc1 + [CH2]N	88.6
C-H	CC(C)(C)c1cnccc1[CH]N + hydrogen atom ([H])	79.3
C-C	methyl radical ([CH3]) + C[C](C)c1cnccc1CN	75.8
C-N	[CH2]c1ccncc1C(C)(C)C + amino radical ([NH2])	73.1